# Reaction enthalpies from bond strengths (calculated, isolated molecules, 298.15 K, bond dissociation enthalpies in kcal/mol, from a machine-learned potential, ±0.6 kcal/mol)

O=[N+]([O-])C1CCC([N+](=O)[O-])C1 + O -> O=[N+]([O-])C1CCC(O)C1 + O=[NH+][O-]: ΔH 13.6 kcal/mol
  broken: C-N in O=[N+]([O-])C1CCC([N+](=O)[O-])C1 60.4, O-H in O 118.6
  formed: C-O in O=[N+]([O-])C1CCC(O)C1 95.0, N-H in O=[NH+][O-] 70.4

O=CCC(=O)c1cccc(Br)c1 + Cl -> O=CCCl + O=Cc1cccc(Br)c1: ΔH 13.1 kcal/mol
  broken: C-C in O=CCC(=O)c1cccc(Br)c1 75.8, Cl-H in Cl 103.0
  formed: C-Cl in O=CCCl 74.6, C-H in O=Cc1cccc(Br)c1 91.1